# Computed effects of one substituent (isolated molecules, 298.15 K, from a machine-learned potential, ±2 kJ/mol)

## Deprotonation enthalpy

substituent	molecule	product	deprotonation enthalpy (kJ/mol)
cyanomethyl	N#CCCOC(=O)CCO	N#CCCOC(=O)[CH-]CO	1479.7
acetoxy	CC(=O)OCOC(=O)CCO	CC(=O)OCOC(=O)[CH-]CO	1491.4
acetamido	CC(=O)NCOC(=O)CCO	CC(=O)NCOC(=O)[CH-]CO	1483.1
vinyl	C=CCOC(=O)CCO	C=CCOC(=O)[CH-]CO	1518.3
carbamoyl	NC(=O)COC(=O)CCO	NC(=O)COC(=O)[CH-]CO	1472.2

substituent	molecule	product	deprotonation enthalpy (kJ/mol)
vinyl	C=Cc1cc(N(C)C)[nH]n1	C=Cc1cc(N(C)C)[n-]n1	1455.0
aminomethyl	CN(C)c1cc(CN)n[nH]1	CN(C)c1cc(CN)n[n-]1	1463.2
methoxycarbonyl	COC(=O)c1cc(N(C)C)[nH]n1	COC(=O)c1cc(N(C)C)[n-]n1	1429.1
carbamoyl	CN(C)c1cc(C(N)=O)n[nH]1	CN(C)c1cc(C(N)=O)n[n-]1	1424.5
tert-butyl	CN(C)c1cc(C(C)(C)C)n[nH]1	CN(C)c1cc(C(C)(C)C)n[n-]1	1469.9

## Proton affinity

substituent	molecule	product	proton affinity (kJ/mol)
hydroxy	COC(=O)COC(=O)NCO	COC(=O)COC(=[OH+])NCO	877.9
bromo	COC(=O)COC(=O)NCBr	COC(=O)COC(=[OH+])NCBr	872.0
methylsulfonyl	COC(=O)COC(=O)NCS(C)(=O)=O	COC(=O)COC(=[OH+])NCS(C)(=O)=O	870.5
fluoro	COC(=O)COC(=O)NCF	COC(=O)COC(=[OH+])NCF	872.0
trifluoromethyl	COC(=O)COC(=O)NCC(F)(F)F	COC(=O)COC(=[OH+])NCC(F)(F)F	870.9